Conformers, calculated (isolated molecules, atoms numbered as in the SMILES, hydrogens last, ±0.004 eV)

CC(C)OCc1cnc(SCF)nc1C(N)(N)O:

conformer: shape | ΔE (eV)
1: C1-C2-O4-C5 -70°; C2-O4-C5-C6 -161°; O4-C5-C6-C7 -119°; N8-C9-S10-C11 4°; C9-S10-C11-F12 82°; hydrogen bond N16-H···N13 2.13 Å; hydrogen bond N17-H···O4 2.13 Å | 0.000
2: C1-C2-O4-C5 -168°; C2-O4-C5-C6 173°; O4-C5-C6-C7 -15°; N8-C9-S10-C11 6°; C9-S10-C11-F12 82°; hydrogen bond O18-H···N13 1.93 Å | 0.015
3: C1-C2-O4-C5 -77°; C2-O4-C5-C6 178°; O4-C5-C6-C7 113°; N8-C9-S10-C11 -178°; C9-S10-C11-F12 -77°; hydrogen bond N16-H···O4 2.13 Å; hydrogen bond N17-H···N13 2.12 Å | 0.037
4: C1-C2-O4-C5 76°; C2-O4-C5-C6 -178°; O4-C5-C6-C7 -106°; N8-C9-S10-C11 0°; C9-S10-C11-F12 179°; hydrogen bond N17-H···O4 2.05 Å; hydrogen bond O18-H···N13 1.91 Å | 0.056
5: C1-C2-O4-C5 -157°; C2-O4-C5-C6 74°; O4-C5-C6-C7 -114°; N8-C9-S10-C11 0°; C9-S10-C11-F12 180°; hydrogen bond O18-H···O4 1.82 Å | 0.105

CC(C)OCn1nnc(C(N)=O)n1:

1: C1-C2-O4-C5 -81°; C2-O4-C5-N6 -79°; O4-C5-N6-N7 -88°; N8-C9-C10-N11 1°; C9-C10-N11-H23 -180° | 0.000
2: C1-C2-O4-C5 80°; C2-O4-C5-N6 78°; O4-C5-N6-N7 -95°; N8-C9-C10-N11 1°; C9-C10-N11-H23 -179° | 0.012
3: C1-C2-O4-C5 -100°; C2-O4-C5-N6 69°; O4-C5-N6-N7 -101°; N8-C9-C10-N11 -1°; C9-C10-N11-H23 179° | 0.019
4: C1-C2-O4-C5 -157°; C2-O4-C5-N6 76°; O4-C5-N6-N7 -100°; N8-C9-C10-N11 177°; C9-C10-N11-H23 -1° | 0.067

CC(C)O/N=C(\[C@H](F)S[C@@](O)(C(N)=O)c1nonc1Cl)[N+](=O)[O-]:

1: C1-C2-O4-N5 168°; C2-O4-N5-C6 177°; N5-C6-C7-F8 67°; C6-C7-S9-C10 -150°; C7-S9-C10-O11 57°; hydrogen bond O11-H···N16 2.02 Å | 0.000
2: C1-C2-O4-N5 -64°; C2-O4-N5-C6 174°; N5-C6-C7-F8 66°; C6-C7-S9-C10 -121°; C7-S9-C10-O11 178° | 0.047
3: C1-C2-O4-N5 -71°; C2-O4-N5-C6 171°; N5-C6-C7-F8 65°; C6-C7-S9-C10 -113°; C7-S9-C10-O11 -67° | 0.077
4: C1-C2-O4-N5 64°; C2-O4-N5-C6 -179°; N5-C6-C7-F8 -140°; C6-C7-S9-C10 -170°; C7-S9-C10-O11 -76° | 0.129

CC(C)O/N=C(\N)c1nnns1:

1: C1-C2-O4-N5 70°; C2-O4-N5-C6 -176°; N5-C6-N7-H20 164°; N5-C6-C8-N9 -174° | 0.000
2: C1-C2-O4-N5 -64°; C2-O4-N5-C6 180°; N5-C6-N7-H20 -165°; N5-C6-C8-N9 176° | 0.035

CC(C)O/N=C/[C@]1(Br)CCO[C@@H](NO)[C@H]1S(C)(=O)=O:

1: C1-C2-O4-N5 -69°; C2-O4-N5-C6 178°; N5-C6-C7-Br8 161°; O11-C12-N13-O14 -82°; C12-N13-O14-H34 113°; C6 on C7 equatorial; Br8 on C7 axial; N13 on C12 axial; S16 on C15 equatorial; hydrogen bond N13-H···O19 2.02 Å | 0.000
2: C1-C2-O4-N5 167°; C2-O4-N5-C6 174°; N5-C6-C7-Br8 -134°; O11-C12-N13-O14 -74°; C12-N13-O14-H34 107°; hydrogen bond N13-H···O18 2.13 Å | 0.078
3: C1-C2-O4-N5 -168°; C2-O4-N5-C6 178°; N5-C6-C7-Br8 25°; O11-C12-N13-O14 -85°; C12-N13-O14-H34 115°; C6 on C7 equatorial; Br8 on C7 axial; N13 on C12 axial; S16 on C15 equatorial; hydrogen bond N13-H···O19 2.06 Å | 0.117
4: C1-C2-O4-N5 -70°; C2-O4-N5-C6 177°; N5-C6-C7-Br8 128°; O11-C12-N13-O14 -134°; C12-N13-O14-H34 -82°; C6 on C7 equatorial; Br8 on C7 axial; N13 on C12 axial; S16 on C15 equatorial; hydrogen bond O14-H···O19 1.94 Å | 0.119
5: C1-C2-O4-N5 -71°; C2-O4-N5-C6 174°; N5-C6-C7-Br8 -161°; O11-C12-N13-O14 -144°; C12-N13-O14-H34 -101°; C6 on C7 equatorial; Br8 on C7 axial; N13 on C12 axial; S16 on C15 equatorial; hydrogen bond O14-H···O18 1.96 Å | 0.150

CC(C)O/N=C\[C@]1(Br)CCO[C@H](NO)[C@@H]1S(C)(=O)=O:

1: C1-C2-O4-N5 -168°; C2-O4-N5-C6 -172°; N5-C6-C7-Br8 -74°; O11-C12-N13-O14 176°; C12-N13-O14-H34 104°; C6 on C7 equatorial; Br8 on C7 axial; N13 on C12 equatorial; S16 on C15 axial; hydrogen bond O14-H···O19 2.07 Å | 0.000
2: C1-C2-O4-N5 -61°; C2-O4-N5-C6 -173°; N5-C6-C7-Br8 -72°; O11-C12-N13-O14 176°; C12-N13-O14-H34 104°; C6 on C7 equatorial; Br8 on C7 axial; N13 on C12 equatorial; S16 on C15 axial; hydrogen bond O14-H···O19 2.06 Å | 0.052
3: C1-C2-O4-N5 167°; C2-O4-N5-C6 -180°; N5-C6-C7-Br8 78°; O11-C12-N13-O14 176°; C12-N13-O14-H34 105°; C6 on C7 equatorial; Br8 on C7 axial; N13 on C12 equatorial; S16 on C15 axial; hydrogen bond O14-H···O19 2.06 Å | 0.082
4: C1-C2-O4-N5 73°; C2-O4-N5-C6 176°; N5-C6-C7-Br8 119°; O11-C12-N13-O14 64°; C12-N13-O14-H34 -55°; C6 on C7 equatorial; Br8 on C7 axial; N13 on C12 equatorial; S16 on C15 axial; hydrogen bond N13-H···O18 2.03 Å | 0.177
5: C1-C2-O4-N5 75°; C2-O4-N5-C6 -173°; N5-C6-C7-Br8 66°; O11-C12-N13-O14 70°; C12-N13-O14-H34 -103°; hydrogen bond N13-H···O18 2.16 Å | 0.268